## Computed heats of reaction (gas phase, 298.15 K, ±3 kJ/mol)

{"reaction": "COC(=O)C(N)C(=O)NCCl + C ⇌ CC(N)C(=O)NCCl + COC=O", "type": "exchange of groups with methane", "delta_h_kj_per_mol": 27, "gibbs_energy_of_reaction_kj_per_mol": 17}
{"reaction": "COC(=O)C(N)C(=O)NCF + O ⇌ COC(=O)C(N)C(=O)O + NCF", "type": "hydrolysis of the C(=O)-N bond", "delta_h_kj_per_mol": 15, "gibbs_energy_of_reaction_kj_per_mol": 11}
{"reaction": "COC(=O)C(N)C(=O)NCN(C)C + O ⇌ CN(C)CN + COC(=O)C(N)C(=O)O", "type": "hydrolysis of the C(=O)-N bond", "delta_h_kj_per_mol": 39, "gibbs_energy_of_reaction_kj_per_mol": 31}
{"reaction": "COC(=O)C(N)C(=O)NCNC(C)=O + ClCl ⇌ COC(=O)C(N)(Cl)C(=O)NCNC(C)=O + Cl", "type": "chlorination of a saturated carbon", "delta_h_kj_per_mol": -126, "gibbs_energy_of_reaction_kj_per_mol": -120}
{"reaction": "COC(=O)C(N)C(=O)NCO + ClCl ⇌ COC(=O)C(N)C(=O)NC(O)Cl + Cl", "type": "chlorination of a saturated carbon", "delta_h_kj_per_mol": -133, "gibbs_energy_of_reaction_kj_per_mol": -128}
{"reaction": "COC(=O)C(N)C(=O)NCOc1ccccc1 + O ⇌ CO + NC(C(=O)O)C(=O)NCOc1ccccc1", "type": "hydrolysis of the C(=O)-O bond", "delta_h_kj_per_mol": 7, "gibbs_energy_of_reaction_kj_per_mol": 4}
{"reaction": "COC(=O)C(N)C(=O)NCS(C)(=O)=O + ClCl ⇌ COC(=O)C(N)(Cl)C(=O)NCS(C)(=O)=O + Cl", "type": "chlorination of a saturated carbon", "delta_h_kj_per_mol": -114, "gibbs_energy_of_reaction_kj_per_mol": -109}
{"reaction": "COC(=O)CNC(=O)C(C)N + C ⇌ CC + COC(=O)CNC(=O)CN", "type": "exchange of groups with methane", "delta_h_kj_per_mol": 24, "gibbs_energy_of_reaction_kj_per_mol": 18}